**Bond dissociation enthalpy by substituent (computed, isolated molecules, 298.15 K, ±0.5 kcal/mol)**

substituent	molecule	product	bond dissociation enthalpy (kcal/mol)
H	COC(C)(O)[Si](C)(C)C	CO[C](C)[Si](C)(C)C + [OH]	92.4
trifluoromethoxy	COC(O)(COC(F)(F)F)[Si](C)(C)C	CO[C](COC(F)(F)F)[Si](C)(C)C + [OH]	91.2
4-fluorophenyl	COC(O)(Cc1ccc(F)cc1)[Si](C)(C)C	CO[C](Cc1ccc(F)cc1)[Si](C)(C)C + [OH]	92.4
2-furyl	COC(O)(Cc1ccco1)[Si](C)(C)C	CO[C](Cc1ccco1)[Si](C)(C)C + [OH]	92.6
methylsulfonyl	COC(O)(CS(C)(=O)=O)[Si](C)(C)C	CO[C](CS(C)(=O)=O)[Si](C)(C)C + [OH]	88.5
propynyl	CC#CCC(O)(OC)[Si](C)(C)C	CC#CC[C](OC)[Si](C)(C)C + [OH]	93.4